Bond dissociation enthalpies (calculated, isolated molecules, 298.15 K, some bonds left out, from a machine-learned potential, ±0.5 kcal/mol):

**CS(=O)(=O)c1csc(CN)n1**

bond	radicals formed	bond dissociation enthalpy (kcal/mol)
C-S	[CH3] + NCc1nc([S](=O)=O)cs1	73.3
C-N	[CH2]c1nc(S(C)(=O)=O)cs1 + [NH2]	74.4
C-H	CS(=O)(=O)c1csc([CH]N)n1 + [H]	79.5
C-S	C[S](=O)=O + NCc1n[c]cs1	83.8
C-C	CS(=O)(=O)c1cs[c]n1 + [CH2]N	99.0
N-H	CS(=O)(=O)c1csc(C[NH])n1 + [H]	100.7
C-H	[CH2]S(=O)(=O)c1csc(CN)n1 + [H]	104.8
C-H	CS(=O)(=O)c1[c]sc(CN)n1 + [H]	120.7

**CS(=O)(=O)c1csc(O)n1**

bond	radicals formed	bond dissociation enthalpy (kcal/mol)
C-S	[CH3] + O=[S](=O)c1csc(O)n1	70.6
O-H	CS(=O)(=O)c1csc([O])n1 + [H]	80.2
C-S	C[S](=O)=O + Oc1n[c]cs1	80.2
C-H	[CH2]S(=O)(=O)c1csc(O)n1 + [H]	101.9
C-O	CS(=O)(=O)c1cs[c]n1 + [OH]	111.5
C-H	CS(=O)(=O)c1[c]sc(O)n1 + [H]	118.4

**CS(=O)(=O)c1cscn1**

bond	radicals formed	bond dissociation enthalpy (kcal/mol)
C-S	C[S](=O)=O + [c]1cscn1	80.6
C-H	[CH2]S(=O)(=O)c1cscn1 + [H]	102.8
C-H	CS(=O)(=O)c1cs[c]n1 + [H]	110.6
C-H	CS(=O)(=O)c1[c]scn1 + [H]	121.0

**CS(=O)(=O)c1nc(-c2ccccc2)cs1**

bond	radicals formed	bond dissociation enthalpy (kcal/mol)
C-S	[CH3] + O=[S](=O)c1nc(-c2ccccc2)cs1	73.7
C-S	C[S](=O)=O + [c]1nc(-c2ccccc2)cs1	77.9
C-H	[CH2]S(=O)(=O)c1nc(-c2ccccc2)cs1 + [H]	104.7
C-H	CS(=O)(=O)c1nc(-c2[c]cccc2)cs1 + [H]	112.2
C-H	CS(=O)(=O)c1nc(-c2c[c]ccc2)cs1 + [H]	112.9
C-H	CS(=O)(=O)c1nc(-c2cc[c]cc2)cs1 + [H]	113.1
C-H	CS(=O)(=O)c1nc(-c2ccccc2)[c]s1 + [H]	118.0
C-C	CS(=O)(=O)c1n[c]cs1 + [c]1ccccc1	122.3

**CS(=O)(=O)c1nc(C(=O)O)cs1**

bond	radicals formed	bond dissociation enthalpy (kcal/mol)
C-S	[CH3] + O=C(O)c1csc([S](=O)=O)n1	74.4
C-S	C[S](=O)=O + O=C(O)c1cs[c]n1	77.1
C-H	[CH2]S(=O)(=O)c1nc(C(=O)O)cs1 + [H]	104.3
C-C	CS(=O)(=O)c1n[c]cs1 + O=[C]O	106.5
C-O	CS(=O)(=O)c1nc([C]=O)cs1 + [OH]	109.8
O-H	CS(=O)(=O)c1nc(C([O])=O)cs1 + [H]	110.8
C-H	CS(=O)(=O)c1nc(C(=O)O)[c]s1 + [H]	120.1

**CS(=O)(=O)c1nc(C2CC2)cs1**

bond	radicals formed	bond dissociation enthalpy (kcal/mol)
C-S	[CH3] + O=[S](=O)c1nc(C2CC2)cs1	73.5
C-S	C[S](=O)=O + [c]1nc(C2CC2)cs1	78.0
C-H	CS(=O)(=O)c1nc([C]2CC2)cs1 + [H]	101.2
C-H	[CH2]S(=O)(=O)c1nc(C2CC2)cs1 + [H]	104.6
C-H	CS(=O)(=O)c1nc(C2[CH]C2)cs1 + [H]	109.0
C-C	CS(=O)(=O)c1n[c]cs1 + [CH]1CC1	118.1
C-H	CS(=O)(=O)c1nc(C2CC2)[c]s1 + [H]	118.7